Computed molecules in contact (gas phase, best geometry found, against the relaxed molecules far apart, ±0.1 kcal/mol)

pair,interaction energy (kcal/mol),closest contact
CC(=N)C(C)C with ethylene oxide (C1CO1),-5.2,H···O 2.18 Å
water (O) with 2-hydroxypyridine (Oc1ccccn1),-10.3,O···H 1.82 Å
C/C=C/CF with benzene (c1ccccc1),-3.9,H···H 2.74 Å
O=C(S)CS with formamide (NC=O),-10.9,H···O 1.90 Å
C[C@@H](F)S with chloroform (ClC(Cl)Cl),-4.6,F···H 2.25 Å
N[C@@H](O)C[SiH3] with formamide (NC=O),-10.3,H···O 1.86 Å